# Enthalpies of isomers (computed, gas phase, 298.15 K)

## C4H6FNO (±0.3 kcal/mol)

isomer: relative enthalpy (kcal/mol)
C=C[C@@H](CF)N=O: 62.1
N#CC[C@@H](F)CO: 0.0
C=CC[C@@H](F)N=O: 59.5
N#C[C@@H](CO)CF: 3.6

## C6H9ClO2 (±0.19 kcal/mol)

O=C(O)[C@@H]1CC[C@@H](Cl)C1: 0.0
O=C(O)[C@@H]1CC[C@H](Cl)C1: 0.8

## C8H12O2 (±0.2 kcal/mol)

CO/C=C/C=C/C=C\CO: 1.6
CO/C=C/C=C/C=C/CO: 0.0
CO/C=C/C=C\C=C/CO: 3.0
CO/C=C/C=C\C=C\CO: 1.2

## C7H7ClO (±0.19 kcal/mol)

O=C/C=C/C=C\C=C/Cl: 1.8
O=C/C=C/C=C/C=C/Cl: 0.5
O=C/C=C/C=C/C=C\Cl: 0.0
O=C/C=C/C=C\C=C\Cl: 2.1

## C19H35N (±0.3 kcal/mol)

CC(C)(C)[C@@H]1CC[C@@H]2NCC[C@@H]3CCCC(C)(C)[C@]32C1: 0.0
CC(C)(C)[C@@H]1CC[C@@H]2NCC[C@H]3CCCC(C)(C)[C@@]32C1: 13.2
CC(C)(C)[C@@H]1CC[C@@H]2NCC[C@@H]3CCCC(C)(C)[C@@]32C1: 5.3
CC(C)(C)[C@@H]1CC[C@@H]2NCC[C@H]3CCCC(C)(C)[C@]32C1: 0.8

## C12H14BrF2N3O4S (±0.3 kcal/mol)

O=C(CCCO)c1nsnc1C(=O)N(C(F)F)[C@@]1(Br)CC[C@H]1O: 1.6
O=C(CCCO)c1nsnc1C(=O)N(C(F)F)[C@@]1(Br)CC[C@@H]1O: 0.0

## C8H14F2O (±0.2 kcal/mol)

COC[C@@H]1CC[C@H](C(F)F)C1: 0.0
COC[C@@H]1CC[C@@H](C(F)F)C1: 0.3

## C6H13NO4 (±0.5 kcal/mol)

COC(=O)C(O)(O)CN(C)C: 23.1
COC(=O)CC(O)(O)N(C)C: 14.2
COC(=O)C[C@@](N)(O)CCO: 11.4
CC(=O)OCC(O)(O)N(C)C: 13.3
COC[C@@](N)(O)CC(=O)OC: 21.0
CC(=O)OC(O)(O)CN(C)C: 9.5
N[C@@](O)(CCO)CCC(=O)O: 0.0
COCC[C@@](N)(O)CC(=O)O: 8.3